## Conformers of N=C(Cc1ccncc1)OCN, calculated (gas phase, atoms numbered as in the SMILES, hydrogens last, ±0.4 kJ/mol)

{"conformer": "1", "shape": "N1-C2-C3-C4 0°; C2-C3-C4-C5 -85°; N1-C2-O10-C11 0°; C2-O10-C11-N12 179°; O10-C11-N12-H22 -61°", "relative_energy_kj_per_mol": 0.00}
{"conformer": "2", "shape": "N1-C2-C3-C4 -112°; C2-C3-C4-C5 -85°; N1-C2-O10-C11 3°; C2-O10-C11-N12 177°; O10-C11-N12-H22 61°", "relative_energy_kj_per_mol": 3.95}
{"conformer": "3", "shape": "N1-C2-C3-C4 104°; C2-C3-C4-C5 -76°; N1-C2-O10-C11 -3°; C2-O10-C11-N12 -179°; O10-C11-N12-H22 -61°", "relative_energy_kj_per_mol": 12.23}